**Bond strengths of CC(C)(Cc1ccccc1)CC1CC1, calculated (isolated molecules, 298.15 K, ±2 kJ/mol)**

bond: radicals formed; bond dissociation enthalpy (kJ/mol)
C-H: CC(C)(Cc1cc[c]cc1)CC1CC1 + [H]; 472
C-H: CC(C)(Cc1c[c]ccc1)CC1CC1 + [H]; 470
C-H: CC(C)(Cc1[c]cccc1)CC1CC1 + [H]; 468
C-H: CC(C)(Cc1ccccc1)CC1[CH]C1 + [H]; 454
C-H: CC(C)(C[C]1CC1)Cc1ccccc1 + [H]; 439
C-C: [CH2]C(C)(C)CC1CC1 + [c]1ccccc1; 432
C-H: [CH2]C(C)(Cc1ccccc1)CC1CC1 + [H]; 428
C-C: [CH2]C(C)(C)Cc1ccccc1 + [CH]1CC1; 411
C-H: CC(C)([CH]C1CC1)Cc1ccccc1 + [H]; 405
C-H: CC(C)([CH]c1ccccc1)CC1CC1 + [H]; 380
C-C: [CH3] + C[C](Cc1ccccc1)CC1CC1; 363
C-C: C[C](C)Cc1ccccc1 + [CH2]C1CC1; 348
C-C: C[C](C)CC1CC1 + [CH2]c1ccccc1; 313